Conformers, computed (gas phase, atoms numbered as in the SMILES, hydrogens last, ±0.004 eV):

NN[C@H]1CCNC[C@@H]1S(=O)(=O)Nc1cncnn1

| conformer | shape | energy above the lowest (eV) |
| --- | --- | --- |
| 1 | H19-N1-N2-C3 82°; N1-N2-C3-C4 68°; C7-C8-S9-O10 -81°; C8-S9-N12-C13 -72°; S9-N12-C13-C14 -70°; N2 on C3 equatorial; S9 on C8 equatorial | 0.000 |
| 2 | H19-N1-N2-C3 -104°; N1-N2-C3-C4 -71°; C7-C8-S9-O10 51°; C8-S9-N12-C13 -102°; S9-N12-C13-C14 -54°; hydrogen bond N12-H···N6 2.00 Å | 0.178 |
| 3 | H19-N1-N2-C3 42°; N1-N2-C3-C4 127°; C7-C8-S9-O10 50°; C8-S9-N12-C13 166°; S9-N12-C13-C14 52°; N2 on C3 equatorial; S9 on C8 equatorial; hydrogen bond N1-H···O11 2.26 Å | 0.204 |
| 4 | H19-N1-N2-C3 93°; N1-N2-C3-C4 73°; C7-C8-S9-O10 170°; C8-S9-N12-C13 82°; S9-N12-C13-C14 141°; N2 on C3 equatorial; S9 on C8 equatorial; hydrogen bond N2-H···O10 2.11 Å | 0.212 |
| 5 | H19-N1-N2-C3 -95°; N1-N2-C3-C4 -69°; C7-C8-S9-O10 -95°; C8-S9-N12-C13 -86°; S9-N12-C13-C14 -132°; N2 on C3 equatorial; S9 on C8 equatorial | 0.224 |

NN[C@H]1CCO[C@H](C(=O)Nc2nsnc2CO)N(C(=O)O)C1

| conformer | shape | energy above the lowest (eV) |
| --- | --- | --- |
| 1 | H23-N1-N2-C3 145°; N1-N2-C3-C4 -58°; O6-C7-C8-O9 180°; C7-C8-N10-C11 178°; C8-N10-C11-N12 -145°; hydrogen bond N1-H···O20 2.16 Å; hydrogen bond O17-H···O9 2.03 Å | 0.000 |
| 2 | H23-N1-N2-C3 -33°; N1-N2-C3-C4 161°; O6-C7-C8-O9 -22°; C7-C8-N10-C11 167°; C8-N10-C11-N12 142°; hydrogen bond N10-H···O20 2.13 Å | 0.017 |
| 3 | H23-N1-N2-C3 91°; N1-N2-C3-C4 -51°; O6-C7-C8-O9 177°; C7-C8-N10-C11 176°; C8-N10-C11-N12 -139°; hydrogen bond O17-H···O9 1.91 Å | 0.028 |
| 4 | H23-N1-N2-C3 -150°; N1-N2-C3-C4 178°; O6-C7-C8-O9 -160°; C7-C8-N10-C11 178°; C8-N10-C11-N12 16°; hydrogen bond N1-H···O20 2.29 Å; hydrogen bond N10-H···O17 2.19 Å | 0.105 |
| 5 | H23-N1-N2-C3 -149°; N1-N2-C3-C4 -55°; O6-C7-C8-O9 178°; C7-C8-N10-C11 175°; C8-N10-C11-N12 -139°; hydrogen bond O17-H···N14 2.26 Å | 0.140 |

NN[C@H]1CCO[C@@H](C(=O)Nc2nsnc2CO)N(C(=O)O)C1

| conformer | shape | energy above the lowest (eV) |
| --- | --- | --- |
| 1 | H23-N1-N2-C3 -87°; N1-N2-C3-C4 69°; O6-C7-C8-O9 158°; C7-C8-N10-C11 -175°; C8-N10-C11-N12 -140° | 0.000 |
| 2 | H23-N1-N2-C3 149°; N1-N2-C3-C4 -72°; O6-C7-C8-O9 157°; C7-C8-N10-C11 -178°; C8-N10-C11-N12 29°; hydrogen bond N10-H···O17 2.22 Å | 0.061 |
| 3 | H23-N1-N2-C3 155°; N1-N2-C3-C4 166°; O6-C7-C8-O9 19°; C7-C8-N10-C11 -173°; C8-N10-C11-N12 -14°; hydrogen bond N10-H···O20 1.96 Å; hydrogen bond O17-H···N14 2.11 Å | 0.084 |
| 4 | H23-N1-N2-C3 -87°; N1-N2-C3-C4 67°; O6-C7-C8-O9 -41°; C7-C8-N10-C11 -178°; C8-N10-C11-N12 135°; hydrogen bond O17-H···N14 2.25 Å | 0.122 |
| 5 | H23-N1-N2-C3 88°; N1-N2-C3-C4 171°; O6-C7-C8-O9 -100°; C7-C8-N10-C11 -177°; C8-N10-C11-N12 132°; hydrogen bond O17-H···O20 1.98 Å | 0.133 |

NN[C@H]1CCO[C@](NC/C=N\O)(S(N)(=O)=O)C1

| conformer | shape | energy above the lowest (eV) |
| --- | --- | --- |
| 1 | H18-N1-N2-C3 -84°; N1-N2-C3-C4 176°; O6-C7-N8-C9 69°; C7-N8-C9-C10 98°; N8-C9-C10-N11 -133°; N2 on C3 equatorial; N8 on C7 equatorial; S13 on C7 axial | 0.000 |
| 2 | H18-N1-N2-C3 -156°; N1-N2-C3-C4 70°; O6-C7-N8-C9 67°; C7-N8-C9-C10 -169°; N8-C9-C10-N11 -180°; N2 on C3 equatorial; N8 on C7 equatorial; S13 on C7 axial | 0.012 |
| 3 | H18-N1-N2-C3 92°; N1-N2-C3-C4 178°; O6-C7-N8-C9 66°; C7-N8-C9-C10 -167°; N8-C9-C10-N11 -179°; N2 on C3 equatorial; N8 on C7 equatorial; S13 on C7 axial | 0.034 |
| 4 | H18-N1-N2-C3 28°; N1-N2-C3-C4 -56°; O6-C7-N8-C9 73°; C7-N8-C9-C10 -65°; N8-C9-C10-N11 131°; N2 on C3 equatorial; N8 on C7 equatorial; S13 on C7 axial | 0.039 |
| 5 | H18-N1-N2-C3 -86°; N1-N2-C3-C4 -55°; O6-C7-N8-C9 80°; C7-N8-C9-C10 -52°; N8-C9-C10-N11 131°; N2 on C3 equatorial; N8 on C7 equatorial; S13 on C7 axial | 0.045 |

NN[C@H]1CCO[C@@](NC/C=N/O)(S(N)(=O)=O)C1

| conformer | shape | energy above the lowest (eV) |
| --- | --- | --- |
| 1 | H18-N1-N2-C3 -145°; N1-N2-C3-C4 -57°; O6-C7-N8-C9 -157°; C7-N8-C9-C10 -172°; N8-C9-C10-N11 -115° | 0.000 |
| 2 | H18-N1-N2-C3 81°; N1-N2-C3-C4 65°; O6-C7-N8-C9 -63°; C7-N8-C9-C10 152°; N8-C9-C10-N11 -8°; N2 on C3 axial; N8 on C7 equatorial; S13 on C7 axial; hydrogen bond N2-H···O15 2.05 Å; hydrogen bond N8-H···O16 2.23 Å | 0.004 |
| 3 | H18-N1-N2-C3 84°; N1-N2-C3-C4 69°; O6-C7-N8-C9 -171°; C7-N8-C9-C10 95°; N8-C9-C10-N11 -121° | 0.007 |
| 4 | H18-N1-N2-C3 -150°; N1-N2-C3-C4 -52°; O6-C7-N8-C9 50°; C7-N8-C9-C10 -152°; N8-C9-C10-N11 -119° | 0.031 |
| 5 | H18-N1-N2-C3 -156°; N1-N2-C3-C4 65°; O6-C7-N8-C9 -172°; C7-N8-C9-C10 -123°; N8-C9-C10-N11 10°; hydrogen bond N14-H···N11 2.13 Å | 0.037 |

NN[C@H]1CCO[C@H](OC[N+](=O)[O-])N1

| conformer | shape | energy above the lowest (eV) |
| --- | --- | --- |
| 1 | H14-N1-N2-C3 -26°; N1-N2-C3-C4 -70°; O6-C7-O8-C9 66°; C7-O8-C9-N10 84°; O8-C9-N10-O11 172°; N2 on C3 equatorial; O8 on C7 axial | 0.000 |
| 2 | H14-N1-N2-C3 92°; N1-N2-C3-C4 -69°; O6-C7-O8-C9 67°; C7-O8-C9-N10 -90°; O8-C9-N10-O11 -27°; N2 on C3 equatorial; O8 on C7 axial | 0.049 |
| 3 | H14-N1-N2-C3 40°; N1-N2-C3-C4 -171°; O6-C7-O8-C9 62°; C7-O8-C9-N10 83°; O8-C9-N10-O11 -8° | 0.192 |
| 4 | H14-N1-N2-C3 -88°; N1-N2-C3-C4 172°; O6-C7-O8-C9 56°; C7-O8-C9-N10 -89°; O8-C9-N10-O11 165° | 0.215 |
| 5 | H14-N1-N2-C3 155°; N1-N2-C3-C4 -71°; O6-C7-O8-C9 -2°; C7-O8-C9-N10 -79°; O8-C9-N10-O11 -3°; N2 on C3 axial; O8 on C7 equatorial; hydrogen bond N13-H···O11 2.25 Å | 0.238 |